## Calculated conformers (isolated molecules, atoms numbered as in the SMILES, hydrogens last, from a machine-learned potential, ±0.004 eV)

### O=C1NC(=O)[C@@H](CF)[C@@H]1Cl

conformer: shape; ΔE (eV)
- 1: C4-C6-C7-F8 65°; 0.000
- 2: C4-C6-C7-F8 180°; 0.069
- 3: C4-C6-C7-F8 -76°; 0.159
- 4: C4-C6-C7-F8 -64°; 0.183

### CC(C)C(=O)C(=O)[S@@](C)=O

conformer: shape | ΔE (eV)
- 1: C1-C2-C4-O5 -106°; C2-C4-C6-O7 10°; C4-C6-S8-C9 70° | 0.000
- 2: C1-C2-C4-O5 -7°; C2-C4-C6-O7 -52°; C4-C6-S8-C9 -158° | 0.014
- 3: C1-C2-C4-O5 -123°; C2-C4-C6-O7 68°; C4-C6-S8-C9 -90° | 0.021
- 4: C1-C2-C4-O5 95°; C2-C4-C6-O7 75°; C4-C6-S8-C9 -92° | 0.055

### C(#C[C@@H]1CCCCC[C@@H]2CC[C@@H]21)Cc1cccnc1

conformer: shape; ΔE (eV)
- 1: C1-C13-C14-C15 -5°; 0.000
- 2: C1-C13-C14-C15 -31°; 0.004
- 3: C1-C13-C14-C15 -176°; 0.016
- 4: C1-C13-C14-C15 -26°; 0.139
- 5: C1-C13-C14-C15 163°; 0.140

### CN[C@@H]1[C@@H](F)CC[C@@H]2C[C@H](S(C)(=O)=O)N[C@@]21C(C)(C)C

conformer: shape | ΔE (eV)
- 1: C1-N2-C3-C4 -89°; C9-C10-S11-C12 -61°; N15-C16-C17-C18 50° | 0.000
- 2: C1-N2-C3-C4 -90°; C9-C10-S11-C12 -178°; N15-C16-C17-C18 51°; hydrogen bond N2-H···O14 2.18 Å; hydrogen bond N15-H···N2 2.01 Å | 0.008
- 3: C1-N2-C3-C4 -90°; C9-C10-S11-C12 -169°; N15-C16-C17-C18 -69° | 0.016
- 4: C1-N2-C3-C4 -88°; C9-C10-S11-C12 70°; N15-C16-C17-C18 50°; hydrogen bond N2-H···O14 2.22 Å; hydrogen bond N15-H···N2 2.15 Å | 0.058
- 5: C1-N2-C3-C4 51°; C9-C10-S11-C12 -61°; N15-C16-C17-C18 173° | 0.118

### CN[C@@H]1[C@@H](F)CC[C@H]2C[C@@H](S(C)(=O)=O)N[C@]21C(C)(C)C

- 1: C1-N2-C3-C4 -81°; C9-C10-S11-C12 -175°; N15-C16-C17-C18 164°; N2 on C3 equatorial; F5 on C4 equatorial; C9 on C8 axial; N15 on C16 equatorial; C17 on C16 axial | 0.000
- 2: C1-N2-C3-C4 -150°; C9-C10-S11-C12 -172°; N15-C16-C17-C18 168°; N2 on C3 equatorial; F5 on C4 equatorial; C9 on C8 axial; N15 on C16 equatorial; C17 on C16 axial | 0.037
- 3: C1-N2-C3-C4 -82°; C9-C10-S11-C12 61°; N15-C16-C17-C18 71° | 0.106
- 4: C1-N2-C3-C4 -85°; C9-C10-S11-C12 -169°; N15-C16-C17-C18 46°; N2 on C3 equatorial; F5 on C4 equatorial; C9 on C8 axial; N15 on C16 equatorial; C17 on C16 axial | 0.131
- 5: C1-N2-C3-C4 -82°; C9-C10-S11-C12 -174°; N15-C16-C17-C18 71° | 0.132

### CCC[Si](C)(C)COc1nnc(/C(O)=C(/NC)SCB(O)O)o1

- 1: C1-C2-C3-Si4 -179°; C2-C3-Si4-C5 179°; C3-Si4-C7-O8 125°; Si4-C7-O8-C9 70°; C7-O8-C9-N10 6°; hydrogen bond O14-H···N11 2.07 Å | 0.000
- 2: C1-C2-C3-Si4 -180°; C2-C3-Si4-C5 -178°; C3-Si4-C7-O8 -179°; Si4-C7-O8-C9 -177°; C7-O8-C9-N10 0° | 0.190
- 3: C1-C2-C3-Si4 178°; C2-C3-Si4-C5 74°; C3-Si4-C7-O8 55°; Si4-C7-O8-C9 86°; C7-O8-C9-N10 16°; hydrogen bond O14-H···N11 2.02 Å | 0.194
- 4: C1-C2-C3-Si4 179°; C2-C3-Si4-C5 -60°; C3-Si4-C7-O8 -168°; Si4-C7-O8-C9 90°; C7-O8-C9-N10 7°; hydrogen bond O14-H···N11 2.09 Å | 0.254